Calculated bond strengths (isolated molecules, 298.15 K, some bonds left out, machine-learned potential, ±0.02 eV)

**Cc1ccc(C=CC(=O)CC(C)(C)C)cc1**

| bond | radicals formed | bond dissociation enthalpy (eV) |
| --- | --- | --- |
| C-C | [CH2]C(=O)C=Cc1ccc(C)cc1 + C[C](C)C | 3.467 |
| C-C | Cc1ccc(C=C[C]=O)cc1 + [CH2]C(C)(C)C | 3.591 |
| C-C | C[C](C)CC(=O)C=Cc1ccc(C)cc1 + [CH3] | 3.725 |
| C-H | [CH2]c1ccc(C=CC(=O)CC(C)(C)C)cc1 + [H] | 3.799 |
| C-H | Cc1ccc(C=CC(=O)[CH]C(C)(C)C)cc1 + [H] | 3.969 |
| C-C | [CH]=Cc1ccc(C)cc1 + CC(C)(C)C[C]=O | 4.159 |
| C-H | [CH2]C(C)(C)CC(=O)C=Cc1ccc(C)cc1 + [H] | 4.425 |
| C-H | Cc1ccc([C]=CC(=O)CC(C)(C)C)cc1 + [H] | 4.452 |
| C-C | [CH3] + CC(C)(C)CC(=O)C=Cc1cc[c]cc1 | 4.500 |
| C-H | Cc1ccc(C=[C]C(=O)CC(C)(C)C)cc1 + [H] | 4.753 |
| C-H | Cc1c[c]c(C=CC(=O)CC(C)(C)C)cc1 + [H] | 4.860 |
| C-H | Cc1[c]cc(C=CC(=O)CC(C)(C)C)cc1 + [H] | 4.878 |
| C-C | Cc1cc[c]cc1 + [CH]=CC(=O)CC(C)(C)C | 5.100 |

**O=Cc1cc(-c2ccccc2)[nH]n1**

| bond | radicals formed | bond dissociation enthalpy (eV) |
| --- | --- | --- |
| C-H | O=[C]c1cc(-c2ccccc2)[nH]n1 + [H] | 3.999 |
| N-H | O=CC1=N[N]C(c2ccccc2)=C1 + [H] | 4.414 |
| C-C | [CH]=O + [c]1cc(-c2ccccc2)[nH]n1 | 4.518 |
| C-H | O=Cc1cc(-c2[c]cccc2)[nH]n1 + [H] | 4.848 |
| C-H | O=Cc1cc(-c2c[c]ccc2)[nH]n1 + [H] | 4.900 |
| C-H | O=Cc1cc(-c2cc[c]cc2)[nH]n1 + [H] | 4.909 |
| C-H | O=Cc1[c]c(-c2ccccc2)[nH]n1 + [H] | 5.285 |
| C-C | O=Cc1c[c][nH]n1 + [c]1ccccc1 | 5.466 |

**COCC(Cl)CC(N)=O**

| bond | radicals formed | bond dissociation enthalpy (eV) |
| --- | --- | --- |
| C-Cl | COC[CH]CC(N)=O + [Cl] | 3.622 |
| C-O | [CH3] + NC(=O)CC(Cl)C[O] | 3.626 |
| C-C | [CH2]OC + NC(=O)C[CH]Cl | 3.701 |
| C-O | C[O] + [CH2]C(Cl)CC(N)=O | 3.710 |
| C-C | COC[CH]Cl + [CH2]C(N)=O | 3.742 |
| C-C | [CH2]C(Cl)COC + N[C]=O | 3.797 |
| C-H | CO[CH]C(Cl)CC(N)=O + [H] | 4.048 |
| C-H | COC[C](Cl)CC(N)=O + [H] | 4.129 |
| C-H | COCC(Cl)[CH]C(N)=O + [H] | 4.164 |
| C-H | [CH2]OCC(Cl)CC(N)=O + [H] | 4.196 |
| C-N | COCC(Cl)C[C]=O + [NH2] | 4.323 |
| N-H | COCC(Cl)CC([NH])=O + [H] | 4.879 |

**CC(C)c1ccc(-c2ccccc2)[nH]1**

| bond | radicals formed | bond dissociation enthalpy (eV) |
| --- | --- | --- |
| C-C | [CH3] + C[CH]c1ccc(-c2ccccc2)[nH]1 | 3.178 |
| C-H | C[C](C)c1ccc(-c2ccccc2)[nH]1 + [H] | 3.571 |
| N-H | CC(C)C1=CC=C(c2ccccc2)[N]1 + [H] | 3.695 |
| C-H | [CH2]C(C)c1ccc(-c2ccccc2)[nH]1 + [H] | 4.392 |
| C-C | C[CH]C + [c]1ccc(-c2ccccc2)[nH]1 | 4.712 |
| C-H | CC(C)c1ccc(-c2[c]cccc2)[nH]1 + [H] | 4.820 |
| C-H | CC(C)c1ccc(-c2c[c]ccc2)[nH]1 + [H] | 4.876 |
| C-H | CC(C)c1ccc(-c2cc[c]cc2)[nH]1 + [H] | 4.895 |
| C-H | CC(C)c1c[c]c(-c2ccccc2)[nH]1 + [H] | 5.151 |
| C-H | CC(C)c1[c]cc(-c2ccccc2)[nH]1 + [H] | 5.172 |
| C-C | CC(C)c1cc[c][nH]1 + [c]1ccccc1 | 5.476 |

**C#CC(C[N+](=O)[O-])C(=O)NCC(C)C**

| bond | radicals formed | bond dissociation enthalpy (eV) |
| --- | --- | --- |
| C-C | C#C[CH]C(=O)NCC(C)C + [CH2][N+](=O)[O-] | 3.264 |
| C-C | C#C[CH]C[N+](=O)[O-] + CC(C)CN[C]=O | 3.366 |
| C-C | C#CC(C[N+](=O)[O-])C(=O)N[CH2] + C[CH]C | 3.596 |
| C-H | C#C[C](C[N+](=O)[O-])C(=O)NCC(C)C + [H] | 3.674 |
| C-C | C#CC(C[N+](=O)[O-])C(=O)NC[CH]C + [CH3] | 3.896 |
| C-H | C#CC(C[N+](=O)[O-])C(=O)N[CH]C(C)C + [H] | 4.075 |
| C-H | C#CC(C[N+](=O)[O-])C(=O)NC[C](C)C + [H] | 4.236 |
| C-N | C#CC(C[N+](=O)[O-])C([NH])=O + [CH2]C(C)C | 4.354 |
| C-H | C#CC([CH][N+](=O)[O-])C(=O)NCC(C)C + [H] | 4.358 |
| C-H | C#CC(C[N+](=O)[O-])C(=O)NCC([CH2])C + [H] | 4.419 |
| C-N | C#CC([C]=O)C[N+](=O)[O-] + CC(C)C[NH] | 4.428 |
| N-H | C#CC(C[N+](=O)[O-])C(=O)[N]CC(C)C + [H] | 4.746 |
| C-C | [C]#C + CC(C)CNC(=O)[CH]C[N+](=O)[O-] | 5.188 |
| C-H | [C]#CC(C[N+](=O)[O-])C(=O)NCC(C)C + [H] | 5.803 |

**COc1nccc(C(F)(F)F)n1**

| bond | radicals formed | bond dissociation enthalpy (eV) |
| --- | --- | --- |
| C-O | [CH3] + [O]c1nccc(C(F)(F)F)n1 | 3.603 |
| C-H | [CH2]Oc1nccc(C(F)(F)F)n1 + [H] | 4.311 |
| C-C | COc1n[c]ccn1 + F[C](F)F | 4.445 |
| C-H | COc1n[c]cc(C(F)(F)F)n1 + [H] | 4.646 |
| C-O | C[O] + FC(F)(F)c1ccn[c]n1 | 4.728 |
| C-H | COc1nc[c]c(C(F)(F)F)n1 + [H] | 5.085 |
| C-F | COc1nccc([C](F)F)n1 + [F] | 5.121 |